## Enthalpies of homolysis of CC1CSC(N(C(=O)c2cncnc2)C(=O)c2nnon2)C1 (computed, gas phase, 298.15 K, ±0.03 eV)

bond: radicals formed | enthalpy of homolysis (eV)
C-N: CC1CSC([N]C(=O)c2nnon2)C1 + O=[C]c1cncnc1 | 3.626
C-N: CC1CSC([N]C(=O)c2cncnc2)C1 + O=[C]c1nnon1 | 3.667
C-N: CC1C[CH]SC1 + O=C([N]C(=O)c1nnon1)c1cncnc1 | 3.757
C-H: CC1CS[C](N(C(=O)c2cncnc2)C(=O)c2nnon2)C1 + hydrogen atom, [H] | 3.818
C-C: methyl radical, [CH3] + O=C(c1cncnc1)N(C(=O)c1nnon1)C1C[CH]CS1 | 3.853
C-H: CC1[CH]SC(N(C(=O)c2cncnc2)C(=O)c2nnon2)C1 + hydrogen atom, [H] | 4.059
C-C: CC1CSC(N([C]=O)C(=O)c2nnon2)C1 + [c]1cncnc1 | 4.171
C-H: C[C]1CSC(N(C(=O)c2cncnc2)C(=O)c2nnon2)C1 + hydrogen atom, [H] | 4.182
C-H: CC1[CH]C(N(C(=O)c2cncnc2)C(=O)c2nnon2)SC1 + hydrogen atom, [H] | 4.238
C-C: CC1CSC(N([C]=O)C(=O)c2cncnc2)C1 + [c]1nnon1 | 4.338
C-H: [CH2]C1CSC(N(C(=O)c2cncnc2)C(=O)c2nnon2)C1 + hydrogen atom, [H] | 4.421
C-H: CC1CSC(N(C(=O)c2[c]ncnc2)C(=O)c2nnon2)C1 + hydrogen atom, [H] | 4.658
C-H: CC1CSC(N(C(=O)c2cn[c]nc2)C(=O)c2nnon2)C1 + hydrogen atom, [H] | 4.750